## Computed conformers (isolated molecules, atoms numbered as in the SMILES, hydrogens last, ±0.1 kcal/mol)

### CC(=O)N[C@@H]1O[C@H]1[N+](=O)[O-]

conformer: shape, relative energy (kcal/mol)
- 1: C1-C2-N4-C5 -176°; C2-N4-C5-O6 60°; O6-C7-N8-O9 28°, 0.00
- 2: C1-C2-N4-C5 174°; C2-N4-C5-O6 -122°; O6-C7-N8-O9 -156°, 0.09
- 3: C1-C2-N4-C5 -11°; C2-N4-C5-O6 -98°; O6-C7-N8-O9 30°, 1.05

16
CC(=O)N[C@@H]1O[C@H]1[N+](=O)[O-] conformer 1, 0.00 kcal/mol
C 0.611 -0.216 -2.797
C 0.172 -0.450 -1.375
O -0.467 -1.418 -1.027
N 0.523 0.562 -0.507
C 0.303 0.575 0.882
O 0.891 -0.446 1.698
C -0.500 -0.405 1.605
N -1.192 0.090 2.830
O -0.594 0.867 3.550
O -2.334 -0.312 2.986
H 0.549 -1.154 -3.338
H -0.059 0.505 -3.264
H 1.626 0.174 -2.849
H 1.107 1.296 -0.863
H 0.390 1.562 1.317
H -1.026 -1.229 1.155

16
CC(=O)N[C@@H]1O[C@H]1[N+](=O)[O-] conformer 2, 0.09 kcal/mol
C 0.115 2.476 -1.651
C -0.545 1.235 -1.113
O -1.637 0.859 -1.473
N 0.195 0.539 -0.176
C -0.350 -0.564 0.494
O -0.389 -0.515 1.931
C 0.475 -1.426 1.327
N 0.091 -2.858 1.447
O 1.013 -3.654 1.351
O -1.085 -3.122 1.594
H 0.085 2.439 -2.737
H 1.144 2.593 -1.319
H -0.465 3.338 -1.330
H 1.054 0.934 0.160
H -1.242 -0.956 0.029
H 1.542 -1.318 1.466

16
CC(=O)N[C@@H]1O[C@H]1[N+](=O)[O-] conformer 3, 1.05 kcal/mol
C -1.694 -0.946 1.483
C -1.516 0.535 1.282
O -2.153 1.373 1.877
N -0.576 0.923 0.339
C 0.347 0.063 -0.255
O 1.699 0.006 0.272
C 1.500 0.575 -0.978
N 1.993 -0.222 -2.137
O 1.994 -1.433 -2.031
O 2.329 0.427 -3.115
H -0.762 -1.407 1.807
H -2.456 -1.091 2.240
H -2.008 -1.427 0.557
H -0.400 1.915 0.324
H -0.023 -0.912 -0.535
H 1.726 1.621 -1.130

### CC(=O)N[C@@H]1O[C@@H]1c1ccc(Cl)cc1

- 1: C1-C2-N4-C5 176°; C2-N4-C5-O6 -112°; O6-C7-C8-C9 -5°, 0.00
- 2: C1-C2-N4-C5 175°; C2-N4-C5-O6 -112°; O6-C7-C8-C9 -4°, 0.03
- 3: C1-C2-N4-C5 -168°; C2-N4-C5-O6 149°; O6-C7-C8-C9 17°, 1.58
- 4: C1-C2-N4-C5 -169°; C2-N4-C5-O6 152°; O6-C7-C8-C9 -158°, 1.59
- 5: C1-C2-N4-C5 -173°; C2-N4-C5-O6 154°; O6-C7-C8-C9 -159°, 1.75

### CC(=O)N[C@@H]1O[C@H]1c1ccc(Cl)cc1

- 1: C1-C2-N4-C5 172°; C2-N4-C5-O6 -123°; O6-C7-C8-C9 21°, 0.00
- 2: C1-C2-N4-C5 176°; C2-N4-C5-O6 -119°; O6-C7-C8-C9 23°, 0.02
- 3: C1-C2-N4-C5 172°; C2-N4-C5-O6 -117°; O6-C7-C8-C9 20°, 0.05
- 4: C1-C2-N4-C5 -11°; C2-N4-C5-O6 -93°; O6-C7-C8-C9 16°, 1.02

### CC(=O)O[C@@H]1O[C@@H]1B(O)O

- 1: C1-C2-O4-C5 179°; C2-O4-C5-O6 -96°; O6-C7-B8-O9 -2°; C7-B8-O9-H16 0°; C7-B8-O10-H17 -180°, 0.00
- 2: C1-C2-O4-C5 180°; C2-O4-C5-O6 163°; O6-C7-B8-O9 166°; C7-B8-O9-H16 179°; C7-B8-O10-H17 1°, 0.73
- 3: C1-C2-O4-C5 -177°; C2-O4-C5-O6 149°; O6-C7-B8-O9 -180°; C7-B8-O9-H16 5°; C7-B8-O10-H17 1°; hydrogen bond O10-H···O6 2.30 Å, 2.44

17
CC(=O)O[C@@H]1O[C@@H]1B(O)O conformer 1, 0.00 kcal/mol
C 1.417 0.260 2.483
C 1.416 -0.591 1.253
O 2.261 -1.376 0.928
O 0.294 -0.355 0.512
C 0.203 -1.088 -0.675
O 0.638 -0.430 -1.824
C -0.808 -0.651 -1.631
B -1.618 0.675 -1.383
O -0.976 1.866 -1.312
O -2.966 0.597 -1.265
H 2.254 -0.017 3.112
H 1.500 1.305 2.191
H 0.478 0.141 3.018
H 0.512 -2.117 -0.570
H -1.209 -1.418 -2.283
H -0.029 1.739 -1.427
H -3.365 1.459 -1.123

17
CC(=O)O[C@@H]1O[C@@H]1B(O)O conformer 2, 0.73 kcal/mol
C 1.536 -2.009 -0.984
C 0.988 -0.625 -1.131
O 0.486 -0.155 -2.116
O 1.128 0.075 0.025
C 0.638 1.393 -0.028
O 0.462 1.928 1.231
C -0.734 1.676 0.400
B -1.658 0.523 0.934
O -2.908 0.418 0.422
O -1.218 -0.343 1.880
H 1.085 -2.493 -0.122
H 1.333 -2.573 -1.887
H 2.610 -1.956 -0.812
H 1.142 2.002 -0.766
H -1.172 2.585 0.005
H -3.394 -0.320 0.796
H -0.322 -0.126 2.153

17
CC(=O)O[C@@H]1O[C@@H]1B(O)O conformer 3, 2.44 kcal/mol
C -1.843 1.660 -0.906
C -0.985 1.098 0.182
O -1.365 0.622 1.218
O 0.330 1.163 -0.156
C 1.199 0.596 0.790
O 2.340 0.062 0.218
C 1.363 -0.855 0.833
B 0.585 -1.761 -0.200
O -0.357 -2.659 0.182
O 0.845 -1.641 -1.521
H -1.765 1.015 -1.780
H -2.871 1.704 -0.568
H -1.488 2.648 -1.189
H 1.332 1.217 1.666
H 1.709 -1.260 1.778
H -0.556 -2.632 1.117
H 1.527 -0.978 -1.664

### CC(=O)O[C@@H]1O[C@@H]1C

- 1: C1-C2-O4-C5 178°; C2-O4-C5-O6 -96°, 0.00
- 2: C1-C2-O4-C5 179°; C2-O4-C5-O6 162°, 0.46
- 3: C1-C2-O4-C5 2°; C2-O4-C5-O6 -75°, 4.13
- 4: C1-C2-O4-C5 2°; C2-O4-C5-O6 158°, 6.90

16
CC(=O)O[C@@H]1O[C@@H]1C conformer 1, 0.00 kcal/mol
C 0.892 -2.634 -0.218
C 1.340 -1.219 -0.032
O 2.445 -0.856 0.258
O 0.300 -0.361 -0.235
C 0.600 0.990 -0.040
O 0.291 1.504 1.225
C -0.525 1.900 0.095
C -1.945 1.431 0.092
H 0.226 -2.902 0.601
H 1.756 -3.289 -0.217
H 0.335 -2.733 -1.146
H 1.558 1.277 -0.449
H -0.361 2.931 -0.199
H -2.527 2.005 0.810
H -2.381 1.578 -0.896
H -2.003 0.378 0.350

16
CC(=O)O[C@@H]1O[C@@H]1C conformer 2, 0.46 kcal/mol
C 1.663 1.538 1.394
C 1.203 0.240 0.807
O 1.179 -0.824 1.367
O 0.794 0.406 -0.473
C 0.376 -0.782 -1.100
O -0.400 -0.548 -2.229
C -1.029 -1.157 -1.068
C -2.054 -0.335 -0.355
H 0.829 2.236 1.424
H 2.040 1.365 2.395
H 2.435 1.974 0.766
H 1.173 -1.509 -1.187
H -1.263 -2.205 -1.216
H -2.992 -0.339 -0.908
H -1.717 0.693 -0.251
H -2.236 -0.754 0.634

16
CC(=O)O[C@@H]1O[C@@H]1C conformer 3, 4.13 kcal/mol
C 0.528 1.794 1.566
C -0.726 1.615 0.760
O -1.544 2.465 0.571
O -0.933 0.381 0.196
C -0.012 -0.630 0.435
O 1.215 -0.551 -0.247
C 0.256 -1.562 -0.650
C -0.358 -1.404 -2.004
H 0.562 2.818 1.917
H 0.531 1.118 2.421
H 1.403 1.567 0.962
H 0.053 -0.929 1.474
H 0.564 -2.564 -0.372
H -0.688 -0.381 -2.159
H 0.366 -1.668 -2.772
H -1.216 -2.069 -2.098

16
CC(=O)O[C@@H]1O[C@@H]1C conformer 4, 6.90 kcal/mol
C -1.884 -0.205 -0.608
C -1.494 1.001 0.202
O -2.023 2.070 0.112
O -0.475 0.849 1.096
C 0.172 -0.388 1.186
O 1.445 -0.290 1.732
C 1.332 -0.668 0.340
C 1.838 0.322 -0.660
H -1.031 -0.599 -1.157
H -2.253 -0.996 0.045
H -2.666 0.088 -1.298
H -0.454 -1.175 1.590
H 1.580 -1.709 0.164
H 2.926 0.314 -0.674
H 1.500 1.325 -0.412
H 1.488 0.061 -1.659

### CC(=O)O[C@@H]1O[C@@H]1CF

- 1: C1-C2-O4-C5 178°; C2-O4-C5-O6 -96°; O6-C7-C8-F9 88°, 0.00
- 2: C1-C2-O4-C5 178°; C2-O4-C5-O6 -97°; O6-C7-C8-F9 -170°, 0.04
- 3: C1-C2-O4-C5 177°; C2-O4-C5-O6 162°; O6-C7-C8-F9 87°, 0.75
- 4: C1-C2-O4-C5 -175°; C2-O4-C5-O6 136°; O6-C7-C8-F9 -46°, 2.00

16
CC(=O)O[C@@H]1O[C@@H]1CF conformer 1, 0.00 kcal/mol
C -0.050 2.461 -1.330
C -0.352 1.784 -0.031
O -0.625 2.318 1.006
O -0.270 0.426 -0.168
C -0.489 -0.294 1.010
O 0.658 -0.667 1.716
C -0.079 -1.688 1.008
C 0.585 -2.291 -0.185
F 1.366 -3.360 0.220
H -0.277 3.517 -1.246
H 1.006 2.328 -1.558
H -0.624 2.006 -2.133
H -1.312 0.082 1.599
H -0.597 -2.387 1.654
H 1.223 -1.565 -0.681
H -0.163 -2.670 -0.882

16
CC(=O)O[C@@H]1O[C@@H]1CF conformer 2, 0.04 kcal/mol
C 1.553 -1.547 -1.734
C 0.622 -1.612 -0.565
O 0.142 -2.601 -0.090
O 0.366 -0.356 -0.090
C -0.524 -0.306 0.981
O -1.860 -0.027 0.646
C -1.086 0.990 1.316
C -0.799 2.208 0.493
F 0.132 2.979 1.170
H 1.027 -1.104 -2.578
H 1.878 -2.548 -1.991
H 2.403 -0.912 -1.501
H -0.375 -1.090 1.708
H -1.381 1.181 2.341
H -1.703 2.803 0.370
H -0.394 1.940 -0.478

16
CC(=O)O[C@@H]1O[C@@H]1CF conformer 3, 0.75 kcal/mol
C -1.323 -2.332 -0.002
C -1.068 -0.928 0.448
O -1.088 -0.526 1.581
O -0.792 -0.124 -0.610
C -0.598 1.227 -0.272
O 0.054 1.939 -1.266
C 0.745 1.725 -0.011
C 1.919 0.808 -0.043
F 3.054 1.523 -0.386
H -0.439 -2.718 -0.505
H -2.141 -2.344 -0.718
H -1.563 -2.947 0.858
H -1.474 1.679 0.174
H 0.861 2.620 0.588
H 1.774 0.022 -0.781
H 2.082 0.376 0.945

16
CC(=O)O[C@@H]1O[C@@H]1CF conformer 4, 2.00 kcal/mol
C -0.647 -2.356 0.809
C 0.275 -1.249 0.413
O 1.075 -1.275 -0.485
O 0.082 -0.163 1.202
C 0.809 0.974 0.843
O 0.067 2.160 0.872
C 0.557 1.692 -0.396
C -0.442 1.303 -1.443
F -1.452 0.507 -0.947
H -0.356 -3.269 0.301
H -1.657 -2.075 0.518
H -0.634 -2.493 1.887
H 1.779 1.012 1.322
H 1.373 2.282 -0.805
H 0.074 0.752 -2.230
H -0.902 2.199 -1.859